**Bond lengths and angles of O=C(/C=C\CBr)CCl, calculated (isolated molecules, atoms numbered as in the SMILES, hydrogens last)**

bond: length (Å)
- O1=C2: 1.214
- C2-C3: 1.480
- C3=C4: 1.341
- C4-C5: 1.485
- C5-Br6: 1.955
- C2-C7: 1.519
- C7-Cl8: 1.782

angle: value (degrees)
- O1-C2-C3: 124.8
- O1-C2-C7: 119.2
- C3-C2-C7: 116.1
- C2-C3-C4: 125.8
- C3-C4-C5: 127.1
- C4-C5-Br6: 108.4
- C2-C7-Cl8: 110.6